Bonds broken and formed (computed, gas phase, 298.15 K, bond dissociation enthalpies in kJ/mol, ±2 kJ/mol)

C=CCN(C)C(=O)CO + CCl → C=CCN(C)C(=O)COC + Cl; broken O-H in C=CCN(C)C(=O)CO 458, C-Cl in CCl 350; formed O-C in C=CCN(C)C(=O)COC 350, H-Cl in Cl 431; ΔH 808 - 781 = 27 kJ/mol